Conformers (computed, gas phase, atoms numbered as in the SMILES, hydrogens last, ±0.4 kJ/mol)

CC(=O)C[C@H](N)C1CC1

conformer: shape | relative energy (kJ/mol)
1: C1-C2-C4-C5 175°; C2-C4-C5-N6 64°; C4-C5-N6-H16 -69°; C4-C5-C7-C8 -152°; hydrogen bond N6-H···O3 2.28 Å | 0.00
2: C1-C2-C4-C5 -176°; C2-C4-C5-N6 -67°; C4-C5-N6-H16 175°; C4-C5-C7-C8 77°; hydrogen bond N6-H···O3 2.26 Å | 1.34
3: C1-C2-C4-C5 -116°; C2-C4-C5-N6 -174°; C4-C5-N6-H16 66°; C4-C5-C7-C8 -156° | 2.12
4: C1-C2-C4-C5 -49°; C2-C4-C5-N6 -53°; C4-C5-N6-H16 -173°; C4-C5-C7-C8 -156° | 2.46
5: C1-C2-C4-C5 -179°; C2-C4-C5-N6 -64°; C4-C5-N6-H16 -63°; C4-C5-C7-C8 -153° | 4.09

N#C[C@H](CC(F)(F)F)N=O

1: C2-C3-C4-C5 153°; C3-C4-C5-F6 175°; C2-C3-N9-O10 115° | 0.00
2: C2-C3-C4-C5 77°; C3-C4-C5-F6 -62°; C2-C3-N9-O10 132° | 0.46
3: C2-C3-C4-C5 -54°; C3-C4-C5-F6 -50°; C2-C3-N9-O10 -6° | 3.08
4: C2-C3-C4-C5 -48°; C3-C4-C5-F6 -165°; C2-C3-N9-O10 154° | 6.54

C=C[C@H](OC(=O)Cc1cccs1)c1cccs1

1: C1-C2-C3-O4 3°; C2-C3-O4-C5 153°; C3-O4-C5-O6 -12°; O4-C5-C7-C8 -89°; C5-C7-C8-C9 -106° | 0.00
2: C1-C2-C3-O4 2°; C2-C3-O4-C5 163°; C3-O4-C5-O6 -15°; O4-C5-C7-C8 -71°; C5-C7-C8-C9 -74° | 0.36
3: C1-C2-C3-O4 -2°; C2-C3-O4-C5 149°; C3-O4-C5-O6 0°; O4-C5-C7-C8 47°; C5-C7-C8-C9 -100° | 1.11
4: C1-C2-C3-O4 0°; C2-C3-O4-C5 150°; C3-O4-C5-O6 -1°; O4-C5-C7-C8 62°; C5-C7-C8-C9 83° | 1.15
5: C1-C2-C3-O4 -125°; C2-C3-O4-C5 163°; C3-O4-C5-O6 -15°; O4-C5-C7-C8 -75°; C5-C7-C8-C9 113° | 2.11

C/N=C(\Cc1ccco1)[N+](=O)[O-]

1: N2-C3-C4-C5 106°; C3-C4-C5-C6 101°; N2-C3-N10-O11 152° | 0.00
2: N2-C3-C4-C5 104°; C3-C4-C5-C6 101°; N2-C3-N10-O11 -22° | 0.85
3: N2-C3-C4-C5 -101°; C3-C4-C5-C6 -100°; N2-C3-N10-O11 -162° | 0.97

Cc1ccc(-c2cc(CCl)n[nH]2)cc1

1: C4-C5-C6-C7 32°; C7-C8-C9-Cl10 -63° | 0.00
2: C4-C5-C6-C7 150°; C7-C8-C9-Cl10 -65° | 0.18

NC(=O)[C@H]1CC[C@H]2CCCCC[C@@H]21

1: H14-N1-C2-O3 179°; N1-C2-C4-C5 124° | 0.00
2: H14-N1-C2-O3 0°; N1-C2-C4-C5 132° | 1.63
3: H14-N1-C2-O3 3°; N1-C2-C4-C5 124° | 1.76
4: H14-N1-C2-O3 -179°; N1-C2-C4-C5 159° | 1.97